Conformers (computed, gas phase, atoms numbered as in the SMILES, hydrogens last, machine-learned potential, ±0.004 eV)

Cc1ccc(/C=C\[C@@H](O)c2ccc(C)cc2)cc1:

| conformer | shape | energy above the lowest (eV) |
| --- | --- | --- |
| 1 | C4-C5-C6-C7 143°; C6-C7-C8-O9 100°; C7-C8-O9-H27 169°; C7-C8-C10-C11 99° | 0.000 |
| 2 | C4-C5-C6-C7 146°; C6-C7-C8-O9 92°; C7-C8-O9-H27 47°; C7-C8-C10-C11 -132° | 0.015 |
| 3 | C4-C5-C6-C7 -39°; C6-C7-C8-O9 106°; C7-C8-O9-H27 -33°; C7-C8-C10-C11 78° | 0.024 |
| 4 | C4-C5-C6-C7 -40°; C6-C7-C8-O9 108°; C7-C8-O9-H27 -34°; C7-C8-C10-C11 -104° | 0.024 |
| 5 | C4-C5-C6-C7 126°; C6-C7-C8-O9 135°; C7-C8-O9-H27 173°; C7-C8-C10-C11 -86° | 0.034 |

O=C(Nc1nccs1)c1ccccc1:

| conformer | shape | energy above the lowest (eV) |
| --- | --- | --- |
| 1 | O1-C2-N3-C4 0°; C2-N3-C4-N5 -178°; O1-C2-C9-C10 -158° | 0.000 |
| 2 | O1-C2-N3-C4 0°; C2-N3-C4-N5 180°; O1-C2-C9-C10 -177° | 0.008 |
| 3 | O1-C2-N3-C4 152°; C2-N3-C4-N5 180°; O1-C2-C9-C10 131° | 0.291 |

CN(C)[C@@H]1CC[C@@H]([Si](C)(C)C)C1:

| conformer | shape | energy above the lowest (eV) |
| --- | --- | --- |
| 1 | C1-N2-C4-C5 -61°; C6-C7-Si8-C9 64° | 0.000 |
| 2 | C1-N2-C4-C5 -70°; C6-C7-Si8-C9 59° | 0.052 |
| 3 | C1-N2-C4-C5 -70°; C6-C7-Si8-C9 178° | 0.079 |
| 4 | C1-N2-C4-C5 50°; C6-C7-Si8-C9 65° | 0.081 |
| 5 | C1-N2-C4-C5 -173°; C6-C7-Si8-C9 -55° | 0.086 |

CN(C)c1cccc(/C=C/OC(F)(F)F)c1:

| conformer | shape | energy above the lowest (eV) |
| --- | --- | --- |
| 1 | C1-N2-C4-C5 163°; C7-C8-C9-C10 20°; C9-C10-O11-C12 -167°; C10-O11-C12-F13 60° | 0.000 |
| 2 | C1-N2-C4-C5 165°; C7-C8-C9-C10 157°; C9-C10-O11-C12 160°; C10-O11-C12-F13 61° | 0.001 |
| 3 | C1-N2-C4-C5 -20°; C7-C8-C9-C10 157°; C9-C10-O11-C12 170°; C10-O11-C12-F13 -180° | 0.002 |
| 4 | C1-N2-C4-C5 -18°; C7-C8-C9-C10 23°; C9-C10-O11-C12 2°; C10-O11-C12-F13 59° | 0.060 |
| 5 | C1-N2-C4-C5 17°; C7-C8-C9-C10 -151°; C9-C10-O11-C12 5°; C10-O11-C12-F13 -63° | 0.066 |

CC(=O)Oc1cccc(C(=O)NCBr)c1:

| conformer | shape | energy above the lowest (eV) |
| --- | --- | --- |
| 1 | C1-C2-O4-C5 178°; C2-O4-C5-C6 -131°; C8-C9-C10-O11 -30°; C9-C10-N12-C13 171°; C10-N12-C13-Br14 -92° | 0.000 |
| 2 | C1-C2-O4-C5 -179°; C2-O4-C5-C6 58°; C8-C9-C10-O11 -21°; C9-C10-N12-C13 -173°; C10-N12-C13-Br14 85° | 0.026 |
| 3 | C1-C2-O4-C5 180°; C2-O4-C5-C6 57°; C8-C9-C10-O11 -155°; C9-C10-N12-C13 -170°; C10-N12-C13-Br14 91° | 0.032 |
| 4 | C1-C2-O4-C5 177°; C2-O4-C5-C6 108°; C8-C9-C10-O11 151°; C9-C10-N12-C13 170°; C10-N12-C13-Br14 -92° | 0.033 |

CC(=O)c1ncc(/N=C(/OCc2ccc(NO)nn2)N(C)C)cn1:

| conformer | shape | energy above the lowest (eV) |
| --- | --- | --- |
| 1 | C1-C2-C4-N5 178°; C6-C7-N8-C9 42°; N8-C9-O10-C11 27°; C9-O10-C11-C12 59°; O10-C11-C12-C13 -114° | 0.000 |
| 2 | C1-C2-C4-N5 177°; C6-C7-N8-C9 141°; N8-C9-O10-C11 -6°; C9-O10-C11-C12 83°; O10-C11-C12-C13 -103° | 0.074 |
| 3 | C1-C2-C4-N5 -172°; C6-C7-N8-C9 -140°; N8-C9-O10-C11 12°; C9-O10-C11-C12 68°; O10-C11-C12-C13 24° | 0.115 |
| 4 | C1-C2-C4-N5 -179°; C6-C7-N8-C9 -141°; N8-C9-O10-C11 11°; C9-O10-C11-C12 178°; O10-C11-C12-C13 57° | 0.116 |
| 5 | C1-C2-C4-N5 -173°; C6-C7-N8-C9 -139°; N8-C9-O10-C11 8°; C9-O10-C11-C12 177°; O10-C11-C12-C13 -33° | 0.136 |